Isomers, computed (isolated molecules, 298.15 K, ±1 kJ/mol):

**C8H9NO**

| isomer | enthalpy above the lowest of these (kJ/mol) |
| --- | --- |
| N#CC[C@H]1C=C([C@H]2CO2)C1 | 0 |
| N#CC[C@H]1C=C([C@@H]2CO2)C1 | 0 |

**C15H21N3O2**

| isomer | enthalpy above the lowest of these (kJ/mol) |
| --- | --- |
| CN(C)c1ccc(/N=C/[C@]2(/C=N/O)CCCCO2)cc1 | 0 |
| CN(C)c1ccc(/N=C/[C@]2(/C=N\O)CCCCO2)cc1 | 7 |
| CN(C)c1ccc(/N=C\[C@]2(/C=N/O)CCCCO2)cc1 | 24 |
| CN(C)c1ccc(/N=C\[C@]2(/C=N\O)CCCCO2)cc1 | 32 |